Calculated heats of reaction (gas phase, 298.15 K, ±1.7 to 5 kJ/mol)

| reaction | type | heat of reaction (kJ/mol) |
| --- | --- | --- |
| BrCC1CC1 + [H][H] -> CCCCBr | opening of the three-membered ring with hydrogen | -150.8 |
| BrCC1CC1 + ClCl -> ClC1CC1CBr + Cl | chlorination of a saturated carbon | -114.6 |
| BrCC1CC1 + ClCl -> ClC1(CBr)CC1 + Cl | chlorination of a saturated carbon | -118.7 |
| BrCC1CC1 + N -> NCC1CC1 + Br | exchange of bromine for amino | 24.4 |
| O=S(=O)(NCc1ccccc1)c1cccc(S)c1 + O[N+](=O)[O-] -> O=[N+]([O-])c1ccc(S)cc1S(=O)(=O)NCc1ccccc1 + O | nitration of the aromatic ring with nitric acid | -93.6 |
| O=S(=O)(NCc1ccccc1)c1cccc(S)c1 + ClCl -> O=S(=O)(NCc1ccccc1)c1cccc(S)c1Cl + Cl | chlorination of the aromatic ring | -111.3 |
| O=S(=O)(NCc1ccccc1)c1cccc(S)c1 + O[N+](=O)[O-] -> O=[N+]([O-])c1ccc(S(=O)(=O)NCc2ccccc2)cc1S + O | nitration of the aromatic ring with nitric acid | -109.0 |
| O=S(=O)(NCc1ccccc1)c1cccc(S)c1 + C -> CNS(=O)(=O)c1cccc(S)c1 + Cc1ccccc1 | exchange of groups with methane | 24.0 |
| CC(=O)OC1CCN([N+](=O)[O-])CC1 + O -> CC(=O)O + O=[N+]([O-])N1CCC(O)CC1 | hydrolysis of the C(=O)-O bond | 14.2 |
| CC(=O)OC1CCN([N+](=O)[O-])CC1 + C -> CC + O=COC1CCN([N+](=O)[O-])CC1 | exchange of groups with methane | 43.6 |
| CC(=O)OC1CCN([N+](=O)[O-])CC1 + ClCl -> CC(=O)OC1(Cl)CCN([N+](=O)[O-])CC1 + Cl | chlorination of a saturated carbon | -119.3 |
| CC(=O)OC1CCN([N+](=O)[O-])CC1 + ClCl -> CC(=O)OC1CCN([N+](=O)[O-])C(Cl)C1 + Cl | chlorination of a saturated carbon | -128.9 |
| Cc1c[nH]c(C(C)(C)C)n1 + ClCl -> Cc1nc(C(C)(C)C)[nH]c1Cl + Cl | chlorination of the aromatic ring | -113.6 |
| Cc1c[nH]c(C(C)(C)C)n1 + ClCl -> CC(C)(C)c1nc(CCl)c[nH]1 + Cl | chlorination of a saturated carbon | -113.9 |
| Cc1c[nH]c(C(C)(C)C)n1 + ClCl -> Cc1c[nH]c(C(C)(C)CCl)n1 + Cl | chlorination of a saturated carbon | -123.8 |
| Cc1c[nH]c(C(C)(C)C)n1 + C -> CC + Cc1c[nH]c(C(C)C)n1 | exchange of groups with methane | 19.8 |
| CC(C)n1cnnc1OC(F)(F)F + ClCl -> CC(C)n1c(Cl)nnc1OC(F)(F)F + Cl | chlorination of the aromatic ring | -110.4 |
| CC(C)n1cnnc1OC(F)(F)F + ClCl -> CC(CCl)n1cnnc1OC(F)(F)F + Cl | chlorination of a saturated carbon | -111.8 |
| CC(C)n1cnnc1OC(F)(F)F + O[N+](=O)[O-] -> CC(C)n1c(OC(F)(F)F)nnc1[N+](=O)[O-] + O | nitration of the aromatic ring with nitric acid | -82.5 |
| CC(C)n1cnnc1OC(F)(F)F + ClCl -> CC(C)(Cl)n1cnnc1OC(F)(F)F + Cl | chlorination of a saturated carbon | -116.3 |
| CC(=O)c1ccncc1C1CC1 + O -> CC(O)(O)c1ccncc1C1CC1 | hydration of the carbonyl group | -18.0 |
| CC(=O)c1ccncc1C1CC1 + C -> CC=O + Cc1ccncc1C1CC1 | exchange of groups with methane | 24.0 |
| CC(=O)c1ccncc1C1CC1 + CO -> COC(C)(O)c1ccncc1C1CC1 | addition of methanol to the carbonyl group | -31.4 |
| CC(=O)c1ccncc1C1CC1 + ClCl -> O=C(CCl)c1ccncc1C1CC1 + Cl | chlorination of a saturated carbon | -103.1 |
| CC(=O)c1nc(C(C)C)co1 + ClCl -> CC(=O)c1nc(C(C)C)c(Cl)o1 + Cl | chlorination of the aromatic ring | -108.6 |
| CC(=O)c1nc(C(C)C)co1 + C#N -> CC(C)c1coc(C(C)(O)C#N)n1 | addition of hydrogen cyanide to the carbonyl group | -39.4 |
| CC(=O)c1nc(C(C)C)co1 + O[N+](=O)[O-] -> CC(=O)c1nc(C(C)C)c([N+](=O)[O-])o1 + O | nitration of the aromatic ring with nitric acid | -91.8 |
| CC(=O)c1nc(C(C)C)co1 + NO -> CC(=NO)c1nc(C(C)C)co1 + O | oxime formation | -51.6 |
| C#CCCC(O)Br + [H][H] -> C=CCCC(O)Br | hydrogenation of the C#C bond to C=C | -166.6 |
| C#CCCC(O)Br + C -> C#CC + CCC(O)Br | exchange of groups with methane | 10.3 |
| C#CCCC(O)Br + Cl -> C#CCCC(O)Cl + Br | exchange of bromine for chlorine | 6.6 |
| C#CCCC(O)Br -> C#CCC=CBr + O | loss of water | 65.0 |